Isomers (calculated, isolated molecules, 298.15 K)

**C8H12N2Si (±2 kJ/mol)**

isomer: relative enthalpy (kJ/mol)
- C[Si](C)(C)c1[nH]ccc1C#N: 0.0
- C#Cc1cc([Si](C)(C)C)n[nH]1: 195.5
- Nc1ccc([C@H]2N[C@@H]2[SiH3])cc1: 210.7
- [SiH3]c1nccc(C2CCC2)n1: 211.1

**C5H11NO2S (±1.7 kJ/mol)**

- CSC[C@H](N)CC(=O)O: 0.0
- CC(=O)OC[C@H](N)CS: 29.6
- COC(=O)C[C@H](N)CS: 35.2
- NCCC(=S)OCCO: 120.5
- NCC(=S)OCCCO: 133.7
- CSC[C@H](C)C[N+](=O)[O-]: 303.7

**C15H29NO2S (±3 kJ/mol)**

- C[C@H]1CNCC[C@@H]1[C@H](CCC1CCCC1)S(C)(=O)=O: 0.0
- CCO[C@H]1CCC[C@H](C)[C@@H]2[C@@H]1N(CCO)CC[C@@H]2S: 61.4

**C5H8N2O3 (±0.8 kJ/mol)**

- CC(=O)N[C@H]1C[C@H]1[N+](=O)[O-]: 0.0
- CC(=O)N[C@H]1C[C@@H]1[N+](=O)[O-]: 1.1

**C13H22N2OS (±1.1 kJ/mol)**

- NC[C@]12CCC[C@@]1(C(=O)NC1CCC1)SCC2: 0.0
- NC[C@]12CCC[C@]1(C(=O)NC1CCC1)SCC2: 60.0

**C13H12S (±1 kJ/mol)**

- C/C=C/c1cccc(-c2cccs2)c1: 0.0
- C/C=C\c1cccc(-c2cccs2)c1: 7.6

**C13H16F2N4O3 (±4 kJ/mol)**

- C#CCOCCC(F)(F)c1nnc(NC(C)=O)c(OCC)n1: 0.0
- C=Cc1ccc(C(F)(F)N(/C=N/O)C(C)(C)C)c([N+](=O)[O-])n1: 218.9

**C17H26N4O2 (±1.4 kJ/mol)**

- CN(c1cnccn1)[C@H]1CCCC[C@@]1(CC1CCCC1)[N+](=O)[O-]: 0.0
- CN(c1cnccn1)[C@H]1CCCC[C@]1(CC1CCCC1)[N+](=O)[O-]: 17.8